Bonds broken and formed, computed (isolated molecules, 298.15 K, bond dissociation enthalpies in kJ/mol, from a machine-learned potential, ±2 kJ/mol)

CC(=O)OCCC(C)C(C)C + O → CO + CCC(C)CCOC(C)=O
Broken: C-C in CC(=O)OCCC(C)C(C)C 362.6, O-H in O 496.4
Formed: C-O in CO 384.1, C-H in CCC(C)CCOC(C)=O 411.2
ΔH = 859.0 - 795.3 = 63.7 kJ/mol

C#CCCC(C)SC + S → C#CS + CCC(C)SC
Broken: C-C in C#CCCC(C)SC 525.8, S-H in S 380.5
Formed: C-S in C#CS 449.8, C-H in CCC(C)SC 423.7
ΔH = 906.3 - 873.5 = 32.8 kJ/mol

CCCC=Cc1cccc(C2CC2)c1 + BrBr → Brc1cccc(C2CC2)c1 + CCCC=CBr
Broken: C-C in CCCC=Cc1cccc(C2CC2)c1 487.2, Br-Br in BrBr 192.5
Formed: C-Br in Brc1cccc(C2CC2)c1 344.2, C-Br in CCCC=CBr 339.3
ΔH = 679.7 - 683.5 = -3.8 kJ/mol

C#CCCC(CN)CCO + Cl → C#CCCCl + NCCCCO
Broken: C-C in C#CCCC(CN)CCO 363.1, Cl-H in Cl 431.1
Formed: C-Cl in C#CCCCl 356.3, C-H in NCCCCO 410.9
ΔH = 794.2 - 767.2 = 27.0 kJ/mol